Computed bond dissociation enthalpies of CNC(=O)CC(=O)OC (gas phase, 298.15 K, from a machine-learned potential, ±0.02 eV):

bond	radicals formed	bond dissociation enthalpy (eV)
C-N	[CH3] + COC(=O)CC([NH])=O	4.227
C-N	C[NH] + COC(=O)C[C]=O	4.336
C-C	CN[C]=O + [CH2]C(=O)OC	3.678
C-C	[CH2]C(=O)NC + CO[C]=O	3.950
C-O	CNC(=O)C[C]=O + C[O]	4.400
C-O	CNC(=O)CC([O])=O + [CH3]	3.897
C-H	[CH2]NC(=O)CC(=O)OC + [H]	4.054
N-H	C[N]C(=O)CC(=O)OC + [H]	4.786
C-H	CNC(=O)[CH]C(=O)OC + [H]	4.016
C-H	[CH2]OC(=O)CC(=O)NC + [H]	4.334